# Calculated bond dissociation enthalpy by substituent (isolated molecules, 298.15 K, from a machine-learned potential, ±0.5 kcal/mol)

substituent	molecule	product	bond dissociation enthalpy (kcal/mol)
methyl	Cc1cccnc1C(C)(C)C	Cc1[c]ccnc1C(C)(C)C + [H]	111.4
nitro	CC(C)(C)c1ncccc1[N+](=O)[O-]	CC(C)(C)c1ncc[c]c1[N+](=O)[O-] + [H]	114.3
methylsulfonyl	CC(C)(C)c1ncccc1S(C)(=O)=O	CC(C)(C)c1ncc[c]c1S(C)(=O)=O + [H]	111.8
ethyl	CCc1cccnc1C(C)(C)C	CCc1[c]ccnc1C(C)(C)C + [H]	111.3
acetoxy	CC(=O)Oc1cccnc1C(C)(C)C	CC(=O)Oc1[c]ccnc1C(C)(C)C + [H]	113.2
methoxy	COc1cccnc1C(C)(C)C	COc1[c]ccnc1C(C)(C)C + [H]	111.3
amino	CC(C)(C)c1ncccc1N	CC(C)(C)c1ncc[c]c1N + [H]	112.1
tert-butyl	CC(C)(C)c1cccnc1C(C)(C)C	CC(C)(C)c1[c]ccnc1C(C)(C)C + [H]	107.0
hydroxymethyl	CC(C)(C)c1ncccc1CO	CC(C)(C)c1ncc[c]c1CO + [H]	111.6
benzyl	CC(C)(C)c1ncccc1Cc1ccccc1	CC(C)(C)c1ncc[c]c1Cc1ccccc1 + [H]	111.7
carbamoyl	CC(C)(C)c1ncccc1C(N)=O	CC(C)(C)c1ncc[c]c1C(N)=O + [H]	111.5
carboxy	CC(C)(C)c1ncccc1C(=O)O	CC(C)(C)c1ncc[c]c1C(=O)O + [H]	112.5
vinyl	C=Cc1cccnc1C(C)(C)C	C=Cc1[c]ccnc1C(C)(C)C + [H]	111.6
isopropyl	CC(C)c1cccnc1C(C)(C)C	CC(C)c1[c]ccnc1C(C)(C)C + [H]	110.4
formyl	CC(C)(C)c1ncccc1C=O	CC(C)(C)c1ncc[c]c1C=O + [H]	113.0
H	CC(C)(C)c1ccccn1	CC(C)(C)c1c[c]ccn1 + [H]	111.6
methoxycarbonyl	COC(=O)c1cccnc1C(C)(C)C	COC(=O)c1[c]ccnc1C(C)(C)C + [H]	112.3
fluoro	CC(C)(C)c1ncccc1F	CC(C)(C)c1ncc[c]c1F + [H]	114.5
methylthio	CSc1cccnc1C(C)(C)C	CSc1[c]ccnc1C(C)(C)C + [H]	109.8
bromo	CC(C)(C)c1ncccc1Br	CC(C)(C)c1ncc[c]c1Br + [H]	112.7
acetamido	CC(=O)Nc1cccnc1C(C)(C)C	CC(=O)Nc1[c]ccnc1C(C)(C)C + [H]	111.7
acetyl	CC(=O)c1cccnc1C(C)(C)C	CC(=O)c1[c]ccnc1C(C)(C)C + [H]	111.0
ethynyl	C#Cc1cccnc1C(C)(C)C	C#Cc1[c]ccnc1C(C)(C)C + [H]	113.0
cyano	CC(C)(C)c1ncccc1C#N	CC(C)(C)c1ncc[c]c1C#N + [H]	113.5
dimethylamino	CN(C)c1cccnc1C(C)(C)C	CN(C)c1[c]ccnc1C(C)(C)C + [H]	111.3
phenyl	CC(C)(C)c1ncccc1-c1ccccc1	CC(C)(C)c1ncc[c]c1-c1ccccc1 + [H]	112.0
chloro	CC(C)(C)c1ncccc1Cl	CC(C)(C)c1ncc[c]c1Cl + [H]	113.4
aminomethyl	CC(C)(C)c1ncccc1CN	CC(C)(C)c1ncc[c]c1CN + [H]	111.2
hydroxy	CC(C)(C)c1ncccc1O	CC(C)(C)c1ncc[c]c1O + [H]	112.2
trifluoromethyl	CC(C)(C)c1ncccc1C(F)(F)F	CC(C)(C)c1ncc[c]c1C(F)(F)F + [H]	112.3
cyclopropyl	CC(C)(C)c1ncccc1C1CC1	CC(C)(C)c1ncc[c]c1C1CC1 + [H]	109.9
mercapto	CC(C)(C)c1ncccc1S	CC(C)(C)c1ncc[c]c1S + [H]	111.2

substituent	molecule	product	bond dissociation enthalpy (kcal/mol)
cyano	CC(C#N)CCc1ccccc1	C[CH]C#N + [CH2]Cc1ccccc1	83.2
isopropyl	CC(C)C(C)CCc1ccccc1	C[CH]C(C)C + [CH2]Cc1ccccc1	86.9
cyclopropyl	CC(CCc1ccccc1)C1CC1	C[CH]C1CC1 + [CH2]Cc1ccccc1	87.0
ethyl	CCC(C)CCc1ccccc1	C[CH]CC + [CH2]Cc1ccccc1	87.5
fluoro	CC(F)CCc1ccccc1	C[CH]F + [CH2]Cc1ccccc1	92.3
phenyl	CC(CCc1ccccc1)c1ccccc1	C[CH]c1ccccc1 + [CH2]Cc1ccccc1	78.1
methylthio	CSC(C)CCc1ccccc1	C[CH]SC + [CH2]Cc1ccccc1	83.5
dimethylamino	CC(CCc1ccccc1)N(C)C	C[CH]N(C)C + [CH2]Cc1ccccc1	82.1
methylsulfonyl	CC(CCc1ccccc1)S(C)(=O)=O	C[CH]S(C)(=O)=O + [CH2]Cc1ccccc1	90.9
formyl	CC(C=O)CCc1ccccc1	C[CH]C=O + [CH2]Cc1ccccc1	79.5
acetoxy	CC(=O)OC(C)CCc1ccccc1	C[CH]OC(C)=O + [CH2]Cc1ccccc1	90.3
methoxycarbonyl	COC(=O)C(C)CCc1ccccc1	C[CH]C(=O)OC + [CH2]Cc1ccccc1	83.3
carboxy	CC(CCc1ccccc1)C(=O)O	C[CH]C(=O)O + [CH2]Cc1ccccc1	83.0
methoxy	COC(C)CCc1ccccc1	C[CH]OC + [CH2]Cc1ccccc1	86.9
nitro	CC(CCc1ccccc1)[N+](=O)[O-]	C[CH][N+](=O)[O-] + [CH2]Cc1ccccc1	88.6
ethynyl	C#CC(C)CCc1ccccc1	C#C[CH]C + [CH2]Cc1ccccc1	79.1
acetamido	CC(=O)NC(C)CCc1ccccc1	C[CH]NC(C)=O + [CH2]Cc1ccccc1	84.8
vinyl	C=CC(C)CCc1ccccc1	C=C[CH]C + [CH2]Cc1ccccc1	74.8
acetyl	CC(=O)C(C)CCc1ccccc1	C[CH]C(C)=O + [CH2]Cc1ccccc1	81.1
hydroxy	CC(O)CCc1ccccc1	C[CH]O + [CH2]Cc1ccccc1	87.4
mercapto	CC(S)CCc1ccccc1	C[CH]S + [CH2]Cc1ccccc1	84.7
carbamoyl	CC(CCc1ccccc1)C(N)=O	C[CH]C(N)=O + [CH2]Cc1ccccc1	84.4
hydroxymethyl	CC(CO)CCc1ccccc1	C[CH]CO + [CH2]Cc1ccccc1	88.6
methyl	CC(C)CCc1ccccc1	C[CH]C + [CH2]Cc1ccccc1	88.0
aminomethyl	CC(CN)CCc1ccccc1	C[CH]CN + [CH2]Cc1ccccc1	88.5
nitroamino	CC(CCc1ccccc1)N[N+](=O)[O-]	C[CH]N[N+](=O)[O-] + [CH2]Cc1ccccc1	85.3
chloro	CC(Cl)CCc1ccccc1	C[CH]Cl + [CH2]Cc1ccccc1	89.6
amino	CC(N)CCc1ccccc1	C[CH]N + [CH2]Cc1ccccc1	83.4
trifluoromethyl	CC(CCc1ccccc1)C(F)(F)F	C[CH]C(F)(F)F + [CH2]Cc1ccccc1	90.8
tert-butyl	CC(CCc1ccccc1)C(C)(C)C	C[CH]C(C)(C)C + [CH2]Cc1ccccc1	86.5
benzyl	CC(CCc1ccccc1)Cc1ccccc1	C[CH]Cc1ccccc1 + [CH2]Cc1ccccc1	89.5
bromo	CC(Br)CCc1ccccc1	C[CH]Br + [CH2]Cc1ccccc1	90.8

substituent	molecule	product	bond dissociation enthalpy (kcal/mol)
bromo	O=C(NCc1ccccc1)OCBr	[NH]C(=O)OCBr + [CH2]c1ccccc1	85.6
vinyl	C=CCOC(=O)NCc1ccccc1	C=CCOC([NH])=O + [CH2]c1ccccc1	84.2
nitro	O=C(NCc1ccccc1)OC[N+](=O)[O-]	[NH]C(=O)OC[N+](=O)[O-] + [CH2]c1ccccc1	86.7
formyl	O=CCOC(=O)NCc1ccccc1	[NH]C(=O)OCC=O + [CH2]c1ccccc1	85.1
methoxy	COCOC(=O)NCc1ccccc1	COCOC([NH])=O + [CH2]c1ccccc1	85.0
tert-butyl	CC(C)(C)COC(=O)NCc1ccccc1	CC(C)(C)COC([NH])=O + [CH2]c1ccccc1	83.5
hydroxy	O=C(NCc1ccccc1)OCO	[NH]C(=O)OCO + [CH2]c1ccccc1	85.1
acetoxy	CC(=O)OCOC(=O)NCc1ccccc1	CC(=O)OCOC([NH])=O + [CH2]c1ccccc1	84.4
phenyl	O=C(NCc1ccccc1)OCc1ccccc1	[NH]C(=O)OCc1ccccc1 + [CH2]c1ccccc1	84.4
dimethylamino	CN(C)COC(=O)NCc1ccccc1	CN(C)COC([NH])=O + [CH2]c1ccccc1	83.6
cyano	N#CCOC(=O)NCc1ccccc1	N#CCOC([NH])=O + [CH2]c1ccccc1	85.7
methylsulfonyl	CS(=O)(=O)COC(=O)NCc1ccccc1	CS(=O)(=O)COC([NH])=O + [CH2]c1ccccc1	86.4
ethyl	CCCOC(=O)NCc1ccccc1	CCCOC([NH])=O + [CH2]c1ccccc1	83.6
hydroxymethyl	O=C(NCc1ccccc1)OCCO	[NH]C(=O)OCCO + [CH2]c1ccccc1	85.0
mercapto	O=C(NCc1ccccc1)OCS	[NH]C(=O)OCS + [CH2]c1ccccc1	84.7
H	COC(=O)NCc1ccccc1	COC([NH])=O + [CH2]c1ccccc1	83.7
carbamoyl	NC(=O)COC(=O)NCc1ccccc1	[NH]C(=O)OCC(N)=O + [CH2]c1ccccc1	84.8
methylthio	CSCOC(=O)NCc1ccccc1	CSCOC([NH])=O + [CH2]c1ccccc1	84.2
trifluoromethyl	O=C(NCc1ccccc1)OCC(F)(F)F	[NH]C(=O)OCC(F)(F)F + [CH2]c1ccccc1	85.5
aminomethyl	NCCOC(=O)NCc1ccccc1	[NH]C(=O)OCCN + [CH2]c1ccccc1	84.2
methyl	CCOC(=O)NCc1ccccc1	CCOC([NH])=O + [CH2]c1ccccc1	83.7
amino	NCOC(=O)NCc1ccccc1	[NH]C(=O)OCN + [CH2]c1ccccc1	82.3
cyclopropyl	O=C(NCc1ccccc1)OCC1CC1	[NH]C(=O)OCC1CC1 + [CH2]c1ccccc1	84.1
fluoro	O=C(NCc1ccccc1)OCF	[NH]C(=O)OCF + [CH2]c1ccccc1	85.4
carboxy	O=C(O)COC(=O)NCc1ccccc1	[NH]C(=O)OCC(=O)O + [CH2]c1ccccc1	85.3
chloro	O=C(NCc1ccccc1)OCCl	[NH]C(=O)OCCl + [CH2]c1ccccc1	85.2
acetamido	CC(=O)NCOC(=O)NCc1ccccc1	CC(=O)NCOC([NH])=O + [CH2]c1ccccc1	85.6
acetyl	CC(=O)COC(=O)NCc1ccccc1	CC(=O)COC([NH])=O + [CH2]c1ccccc1	84.5
isopropyl	CC(C)COC(=O)NCc1ccccc1	CC(C)COC([NH])=O + [CH2]c1ccccc1	83.7
ethynyl	C#CCOC(=O)NCc1ccccc1	C#CCOC([NH])=O + [CH2]c1ccccc1	84.4
methoxycarbonyl	COC(=O)COC(=O)NCc1ccccc1	COC(=O)COC([NH])=O + [CH2]c1ccccc1	85.2